# Heats of reaction, calculated (gas phase, 298.15 K, machine-learned potential, ±0.6 kcal/mol)

reaction	type	ΔH (kcal/mol)
N#CC(=O)C(=O)C(=O)O + [H][H] (hydrogen) → N#CC(O)C(=O)C(=O)O	hydrogenation of the C=O bond	-29.8
N#CC(=O)C=O + C#N (hydrogen cyanide) → N#CC(=O)C(O)C#N	addition of hydrogen cyanide to the carbonyl group	-14.8
NC(=O)C(=O)B(O)O + NO (hydroxylamine) → NC(=O)C(=NO)B(O)O + O (water)	oxime formation	-20.4
NC(=O)C(=O)C(=O)Br + O (water) → N (ammonia) + O=C(O)C(=O)C(=O)Br	hydrolysis of the C(=O)-N bond	7.2